# Geometry (calculated, isolated molecules, Å, at the energy minimum)

22
C6H8F5NO2
N 0.142 1.078 -0.861
H 1.983 -2.481 0.663
C -2.655 -1.439 1.634
C 1.187 -1.805 0.953
H -1.561 0.921 0.870
F -2.078 -1.730 2.809
C -0.957 0.025 0.966
F -3.504 -0.436 1.864
F 2.242 2.616 -3.328
H 2.184 0.837 -1.414
H 0.272 -2.365 1.122
C 1.221 1.144 -1.825
C 1.333 2.561 -2.318
H 0.999 0.502 -2.680
H 1.479 -1.274 1.858
C 0.126 0.090 -0.069
F 1.793 3.365 -1.325
H -0.547 -0.047 1.973
O -1.753 -1.142 0.688
O 1.044 -0.897 -0.142
H 0.390 2.971 -2.674
F -3.340 -2.492 1.237

Structure: CO/C(COC(F)(F)F)=N\CC(F)F

23
C7H9F3N2O2
C -1.015 0.704 -1.140
C 0.336 -0.860 -0.025
N 2.033 2.269 -1.076
H -0.155 1.167 -3.065
C 1.086 -2.786 -1.128
C -0.295 1.653 -2.101
H -0.879 2.560 -2.252
F -0.849 1.862 2.780
H 0.080 -3.102 -1.392
H 0.693 0.934 1.104
O 1.058 -1.987 0.056
H 1.710 -3.637 -0.884
F -0.192 0.184 3.943
F -2.276 0.386 3.432
H -2.006 0.501 -1.543
C 0.408 -0.102 1.278
C -1.046 0.554 2.987
H 1.128 -0.580 1.935
O -0.905 -0.164 1.864
C 1.015 2.018 -1.563
H -1.147 1.194 -0.174
H 1.507 -2.219 -1.955
N -0.290 -0.548 -1.080

Structure: CO/C(COC(F)(F)F)=N/CCC#N

23
C7H9F3N2O2
H 0.804 1.641 -1.210
H 1.224 -1.431 1.292
H 1.773 0.591 -0.142
C -0.347 0.254 -0.121
F 2.092 3.597 -0.205
N -1.128 0.160 -1.116
H -2.483 -1.069 -0.020
C -0.560 -2.667 -1.170
H -2.551 -2.829 -1.778
F 2.945 2.243 1.223
C -1.755 -2.086 -1.783
H -1.518 -1.842 -2.817
C 1.833 2.928 0.921
F 1.608 3.797 1.886
C -2.198 -0.820 -1.042
C 0.846 1.156 -0.241
O 0.761 2.132 0.812
N 0.397 -3.083 -0.673
H -3.065 -0.414 -1.560
H 1.124 0.140 2.157
C 0.579 -0.746 1.840
O -0.556 -0.399 1.040
H 0.174 -1.252 2.709

Structure: CO/C(COC(F)(F)F)=N\CCC#N

26
C7H11F3N2O3
C -1.841 2.082 2.679
F 2.660 -2.525 -3.187
N 0.200 0.100 0.465
C -1.011 0.834 0.761
O -2.778 2.512 2.025
H 2.248 -1.038 -0.213
H 2.135 -0.529 -1.919
F 3.318 -3.139 -1.240
O -0.579 -0.035 -1.672
C 0.356 -0.282 -0.732
H -1.177 0.021 -3.588
H -0.155 0.891 2.679
C 1.614 -1.013 -1.093
H -2.482 2.073 4.703
N -0.925 1.246 2.142
H -0.151 -1.379 -3.205
F 1.803 -4.277 -2.271
H -0.716 2.043 4.543
C 2.244 -3.059 -2.030
H -1.122 1.711 0.121
H -1.629 3.530 4.214
C -1.637 2.447 4.129
O 1.250 -2.352 -1.475
H -1.892 0.208 0.600
H 0.568 0.244 -3.389
C -0.301 -0.316 -3.045

Structure: CO/C(COC(F)(F)F)=N\CNC(C)=O

27
C7H13F3NO2P
O 0.226 -2.306 -0.539
F 0.509 -2.588 -2.654
C 0.789 -0.506 1.025
H 3.316 1.411 1.587
H -1.012 2.640 0.214
F 2.083 -3.240 -1.335
C 0.738 -1.996 0.767
H 1.869 1.866 0.639
C -2.075 2.484 0.032
H -2.411 3.148 -0.763
P -2.434 0.752 -0.456
H -0.222 0.862 -1.529
C -1.230 0.575 -1.827
H -2.100 0.080 1.810
H 0.047 -2.473 1.455
O 2.066 -0.116 1.212
H 1.728 -2.425 0.897
H -2.632 2.733 0.935
H -1.552 1.214 -2.650
H -1.223 -0.453 -2.185
N -0.173 0.310 1.102
H -1.636 -1.209 0.699
F 1.764 -1.146 -1.659
H 1.717 1.567 2.376
C 2.246 1.275 1.471
C -1.534 -0.140 0.902
C 1.135 -2.316 -1.525

Structure: CO/C(COC(F)(F)F)=N/CP(C)C

31
C8H16F3NO2Si
H -2.239 -0.406 -0.715
C 1.392 2.483 2.367
H -1.448 -3.832 -0.449
C 0.846 1.996 -1.223
C -0.600 -3.204 -0.721
H 0.702 -2.916 2.247
C 1.068 1.615 0.216
C 1.039 -0.720 -0.134
O 1.165 2.724 0.981
C -2.011 -0.685 0.313
H 2.320 1.935 2.512
F -2.031 1.313 -3.051
N 1.180 0.456 0.705
H 0.987 -0.508 -1.208
H 0.575 1.901 2.789
H 0.944 3.072 -1.337
H 1.915 -1.353 0.031
H -0.019 -1.413 2.820
H 1.562 1.483 -1.864
C -0.179 -2.276 2.174
H 1.445 3.463 2.827
H -0.738 -2.893 -1.758
O -0.489 1.591 -1.573
F -0.645 2.940 -3.338
H -1.899 0.236 0.888
C -0.779 1.693 -2.875
H -1.032 -2.836 2.558
Si -0.469 -1.726 0.415
F 0.005 0.918 -3.636
H 0.299 -3.821 -0.674
H -2.866 -1.230 0.715

Structure: CO/C(COC(F)(F)F)=N/C[Si](C)(C)C